**Geometry and vibrations (calculated, gas phase, Å, at the energy minimum)**

O=C(OCS)c1cccc(O)c1, C8H8O3S:

Vibrational wavenumbers, cm⁻¹: 37, 52, 101, 153, 171, 234, 282, 292, 348, 358, 410, 427, 448, 506, 550, 553, 682, 691, 722, 768, 788, 822, 832, 900, 912, 926, 997, 1008, 1016, 1073, 1100, 1128, 1178, 1200, 1256, 1303, 1319, 1349, 1357, 1376, 1468, 1493, 1537, 1651, 1658, 1769, 2715, 3109, 3181, 3185, 3196, 3213, 3230, 3840
Zero-point energy: 388 kJ/mol
Entropy at 298.15 K (vibrations below 60 cm^-1 counted as 60): 438.4 J/(mol K)
Rotational constants (GHz): 2.151, 0.375, 0.337

20
O=C(OCS)c1cccc(O)c1
H -3.3080 1.5056 -0.7901
H 1.5200 -1.4949 2.8380
C 0.1268 -0.2362 0.0282
O 2.9043 -2.1789 -1.3739
C -0.9719 0.6251 -0.4753
C 2.0299 -1.6039 -0.5027
C 0.3111 -0.4818 1.3857
H 2.6690 -1.9249 -2.2690
C 0.9835 -0.7951 -0.9196
H 0.8155 -0.5844 -1.9681
H -0.3556 -0.0404 2.1091
H 3.0455 -2.4910 1.1538
C 2.2233 -1.8580 0.8535
S -2.3068 3.6182 -0.2634
H -3.5127 1.9794 0.9202
H -1.7988 3.3515 -1.4709
O -1.7662 1.0768 0.5134
O -1.1482 0.8970 -1.6389
C -2.8256 1.9322 0.0829
C 1.3648 -1.2964 1.7873

O=C(OCS)c1cccc([N+](=O)[O-])c1, C8H7NO4S:

Vibrational wavenumbers, cm⁻¹: 32, 40, 57, 94, 123, 154, 194, 247, 284, 331, 357, 371, 421, 432, 479, 497, 554, 663, 676, 717, 731, 744, 788, 802, 839, 847, 911, 953, 972, 986, 1017, 1018, 1072, 1101, 1112, 1157, 1180, 1285, 1306, 1322, 1348, 1375, 1389, 1467, 1469, 1519, 1596, 1633, 1669, 1777, 2715, 3112, 3186, 3205, 3219, 3237, 3248
Zero-point energy: 383 kJ/mol
Entropy at 298.15 K (vibrations below 60 cm^-1 counted as 60): 473.3 J/(mol K)
Rotational constants (GHz): 1.207, 0.301, 0.251

21
O=C(OCS)c1cccc([N+](=O)[O-])c1
C -0.8189 -0.5084 0.3229
H 2.0064 1.6869 3.1570
N -2.9366 -1.7412 0.4671
C -1.7633 -1.3029 -0.3036
H 1.2917 -0.1468 -2.2982
H -0.4286 -1.5854 -3.3815
O 2.2660 1.2223 -0.4595
H 2.4035 3.5806 0.5507
C 1.3415 0.7682 0.1687
O -3.0160 -1.3792 1.6305
C 0.2847 -0.0975 -0.4186
C 0.4240 -0.4845 -1.7506
C -0.5387 -1.2857 -2.3501
C -1.6492 -1.7025 -1.6262
S 1.8578 3.5857 1.7712
O 1.1529 0.9849 1.4796
H -2.4171 -2.3212 -2.0625
O -3.7572 -2.4412 -0.1065
C 2.1264 1.8396 2.0907
H 3.1189 1.5466 1.7660
H -0.9481 -0.2182 1.3527